Calculated positions (Å), relaxed molecules. Atoms in no particular order

atom x y z
H1 -0.48 2.06 1.79
C2 -0.89 0.07 -2.01
H3 -0.07 1.94 -1.62
O4 0.11 1.96 1.03
C5 -0.34 -1.81 1.16
C6 0.23 0.62 0.73
H7 1.36 -0.58 -0.63
H8 -0.93 -0.03 2.32
C9 0.28 0.92 -1.75
N10 -1.79 -0.63 -2.19
H11 0.24 -2.05 0.27
H12 1.94 1.07 -0.41
C13 -0.36 -0.34 1.45
H14 0.92 0.89 -2.63
H15 0.09 -2.36 2.00
C16 1.04 0.46 -0.51
H17 -1.35 -2.18 1.00

SMILES: C/C=C(/O)CCC#N


atom x y z
H1 -1.38 -0.70 1.96
H2 -1.50 -1.00 -1.16
N3 1.97 -1.52 0.30
C4 0.13 2.45 -0.61
H5 0.58 3.41 -0.45
C6 -1.04 -0.04 -1.00
H7 -1.51 3.23 -1.75
C8 -0.18 -2.10 1.09
H9 -2.54 1.01 -2.11
C10 0.73 -1.17 0.32
C11 0.15 0.05 -0.28
O12 2.77 -0.62 -0.42
H13 1.65 1.39 0.48
H14 0.41 -2.96 1.41
C15 -1.63 1.10 -1.54
H16 -0.96 -2.48 0.42
C17 -1.05 2.35 -1.34
N18 -0.83 -1.50 2.24
H19 3.63 -1.06 -0.38
H20 -0.13 -1.16 2.89
C21 0.73 1.31 -0.08

SMILES: NC/C(=N/O)c1ccccc1